Computed positions (Å) and forces (eV/Å, ±0.009), one bond to hydrogen stretched or pressed. Atoms in the order of the SMILES, hydrogens last

molecule	bond	relaxed length (Å)	length (Å)	force on H, away from its neighbour (eV/Å)	energy above the relaxed shape (eV)
Nc1ccc(NC(=O)NOc2ccccc2)cc1	C18–H31	1.08	0.95	6.63	0.38
COC(=O)[C@@H](O)[C@H](C)O	C8–H18	1.09	1.42	-4.47	0.99
CC[C@@H]1CC[C@@H](c2ccc([N+](=O)[O-])cc2)C1	C4–H23	1.09	1.42	-4.28	0.96
CN(/C=C/C(N)=O)C[SiH3]	C1–H11	1.09	1.20	-2.54	0.15

## Nc1ccc(NC(=O)NOc2ccccc2)cc1

atom x y z Fx Fy Fz
N1 5.51 -1.45 -0.88 0.04 -0.01 0.03
C2 4.25 -0.87 -0.65 -0.18 -0.03 -0.05
C3 3.10 -1.51 -1.11 0.01 0.00 0.00
C4 1.86 -0.91 -0.94 0.03 -0.01 -0.01
C5 1.74 0.34 -0.32 -0.05 0.05 0.02
N6 0.44 0.87 -0.19 0.04 0.01 0.01
C7 0.09 2.05 0.37 0.00 -0.04 -0.01
O8 0.83 2.88 0.87 0.01 0.02 0.00
N9 -1.30 2.25 0.45 -0.01 0.04 0.01
O10 -2.05 1.55 -0.51 0.00 0.00 -0.02
C11 -2.92 0.62 0.05 -0.01 -0.02 0.04
C12 -3.76 -0.01 -0.86 0.01 0.01 0.00
C13 -4.65 -0.98 -0.41 0.02 0.01 0.04
C14 -4.69 -1.32 0.94 -0.01 0.00 -0.03
C15 -3.84 -0.68 1.83 0.01 0.00 0.02
C16 -2.94 0.30 1.40 0.00 0.01 -0.04
C17 2.89 0.98 0.14 -0.03 -0.11 -0.06
C18 4.13 0.37 -0.03 -5.25 -3.00 -2.09
H19 6.22 -1.14 -0.22 -0.01 -0.01 -0.02
H20 5.50 -2.45 -0.94 0.01 0.02 0.00
H21 3.16 -2.47 -1.60 -0.01 -0.02 -0.01
H22 0.97 -1.41 -1.30 -0.01 0.00 0.00
H23 -0.31 0.35 -0.62 -0.02 -0.01 -0.01
H24 -1.51 3.24 0.34 0.00 -0.02 0.00
H25 -3.72 0.27 -1.90 0.00 0.00 0.00
H26 -5.30 -1.47 -1.11 -0.02 -0.01 -0.02
H27 -5.38 -2.07 1.29 0.00 0.00 0.00
H28 -3.87 -0.94 2.88 0.00 0.00 0.00
H29 -2.28 0.80 2.09 0.00 0.00 0.00
H30 2.81 1.93 0.62 0.00 0.01 0.00
H31 4.91 0.81 0.28 5.42 3.13 2.18

## COC(=O)[C@@H](O)[C@H](C)O

atom x y z Fx Fy Fz
C1 2.33 0.21 -1.77 0.00 0.01 0.01
O2 1.66 -0.05 -0.52 0.02 0.01 0.03
C3 0.69 0.81 -0.23 -0.03 0.03 -0.09
O4 0.38 1.76 -0.91 0.03 -0.02 0.06
C5 -0.01 0.47 1.07 0.01 0.01 0.01
O6 -0.95 1.48 1.37 0.00 -0.03 0.00
C7 -0.72 -0.89 0.98 0.32 0.03 -0.18
C8 -1.65 -0.98 -0.21 1.78 0.14 -3.02
O9 -1.42 -1.09 2.20 -0.09 -0.02 -0.13
H10 1.62 0.19 -2.59 -0.01 0.00 -0.01
H11 3.06 -0.59 -1.87 0.01 -0.01 0.00
H12 2.82 1.18 -1.73 0.00 0.00 0.00
H13 0.73 0.42 1.87 -0.01 0.00 -0.01
H14 -0.97 2.07 0.60 0.00 0.00 -0.01
H15 0.04 -1.67 0.93 -0.01 0.00 0.00
H16 -2.37 -0.16 -0.20 0.14 0.04 -0.26
H17 -2.19 -1.92 -0.17 0.14 -0.04 -0.26
H18 -0.93 -0.93 -1.43 -2.29 -0.19 3.84
H19 -1.95 -0.30 2.34 -0.01 0.03 0.02

## CC[C@@H]1CC[C@@H](c2ccc([N+](=O)[O-])cc2)C1

atom x y z Fx Fy Fz
C1 -0.44 -3.25 2.65 -0.03 -0.02 -0.01
C2 -0.59 -3.44 1.15 -0.01 -0.01 0.05
C3 -0.80 -2.13 0.41 0.33 -0.25 -0.18
C4 -1.01 -2.27 -1.10 2.36 -1.94 -1.19
C5 -0.78 -0.85 -1.61 0.34 -0.25 -0.14
C6 0.46 -0.38 -0.83 0.02 0.00 -0.01
C7 0.54 1.11 -0.69 -0.06 0.02 0.03
C8 -0.42 1.82 0.05 0.03 0.01 -0.02
C9 -0.36 3.20 0.17 -0.02 -0.03 0.01
C10 0.67 3.87 -0.45 0.03 0.00 -0.02
N11 0.74 5.33 -0.33 0.03 0.04 -0.02
O12 1.66 5.91 -0.90 -0.03 -0.03 0.02
O13 -0.12 5.89 0.33 -0.01 -0.01 0.00
C14 1.65 3.22 -1.19 0.01 0.04 0.00
C15 1.57 1.83 -1.30 0.02 0.00 -0.02
C16 0.39 -1.15 0.52 -0.02 0.00 0.01
H17 0.43 -2.63 2.88 0.02 0.01 0.01
H18 -1.32 -2.77 3.07 0.00 0.00 0.02
H19 -0.31 -4.21 3.16 -0.01 0.01 -0.01
H20 0.29 -3.94 0.74 -0.02 0.03 -0.02
H21 -1.44 -4.10 0.95 0.01 0.01 0.00
H22 -1.69 -1.63 0.82 -0.07 0.00 -0.07
H23 -0.02 -3.14 -1.63 -2.97 2.62 1.62
H24 -1.99 -2.68 -1.36 0.19 -0.22 -0.13
H25 -1.64 -0.23 -1.35 -0.09 -0.02 0.04
H26 -0.64 -0.78 -2.69 -0.02 0.01 0.02
H27 1.34 -0.71 -1.38 -0.03 -0.01 0.00
H28 -1.23 1.28 0.53 0.00 0.01 0.01
H29 -1.10 3.75 0.73 -0.01 0.00 0.00
H30 2.44 3.78 -1.65 -0.02 -0.02 0.01
H31 2.32 1.30 -1.87 0.00 0.00 0.00
H32 0.29 -0.48 1.37 0.00 0.00 0.00
H33 1.32 -1.71 0.67 0.00 -0.01 -0.01

## CN(/C=C/C(N)=O)C[SiH3]

atom x y z Fx Fy Fz
C1 -0.56 0.29 2.51 -0.74 -1.83 1.06
N2 -0.42 -0.06 1.11 -0.06 0.03 0.18
C3 0.79 -0.14 0.53 0.03 -0.05 -0.05
C4 1.07 -0.49 -0.75 -0.01 0.02 0.06
C5 2.48 -0.52 -1.15 0.02 0.00 0.01
N6 2.70 -0.87 -2.46 0.05 0.01 0.00
O7 3.42 -0.28 -0.40 -0.01 0.00 -0.01
C8 -1.63 -0.41 0.39 -0.04 -0.01 0.00
Si9 -2.31 1.08 -0.57 -0.02 -0.01 0.01
H10 -1.27 1.11 2.63 -0.05 -0.09 0.04
H11 -0.95 -0.65 3.15 0.82 2.00 -1.33
H12 0.40 0.60 2.90 0.00 -0.08 0.05
H13 1.63 0.10 1.17 0.01 0.00 0.01
H14 0.31 -0.74 -1.47 -0.01 0.00 -0.01
H15 1.95 -0.79 -3.12 -0.02 -0.01 -0.02
H16 3.63 -0.72 -2.80 -0.02 0.00 0.01
H17 -2.38 -0.75 1.10 0.02 0.01 -0.01
H18 -1.43 -1.25 -0.28 0.01 0.00 0.00
H19 -2.60 2.16 0.39 0.00 0.00 0.00
H20 -1.31 1.55 -1.55 0.01 0.01 -0.01
H21 -3.55 0.70 -1.27 0.01 0.00 0.01